**Bond strengths (calculated, gas phase, 298.15 K, ±1.9 kJ/mol)**

C=C[SiH2]CCF:

bond  radicals formed          bond dissociation enthalpy (kJ/mol)
C-F   [CH2]C[SiH2]C=C + [F]    465.9
C-H   [CH]=C[SiH2]CCF + [H]    450.3
C-H   C=[C][SiH2]CCF + [H]     427.8
C-H   C=C[SiH2][CH]CF + [H]    414.3
C-H   C=C[SiH2]C[CH]F + [H]    412.0
C-Si  [CH]=C + FCC[SiH2]       410.5
Si-H  C=C[SiH]CCF + [H]        382.7
C-C   [CH2][SiH2]C=C + [CH2]F  376.1
C-Si  C=C[SiH2] + [CH2]CF      362.8

C=C[SiH2]CS(C)=O:

bond  radicals formed             bond dissociation enthalpy (kJ/mol)
C-H   [CH]=C[SiH2]CS(C)=O + [H]   453.7
C-H   C=[C][SiH2]CS(C)=O + [H]    428.8
C-H   [CH2]S(=O)C[SiH2]C=C + [H]  421.1
C-Si  [CH]=C + CS(=O)C[SiH2]      412.7
C-H   C=C[SiH2][CH]S(C)=O + [H]   400.9
Si-H  C=C[SiH]CS(C)=O + [H]       381.9
C-Si  C=C[SiH2] + [CH2]S(C)=O     366.4
C-S   C=C[SiH2]C[S]=O + [CH3]     225.8
C-S   [CH2][SiH2]C=C + C[S]=O     224.6

CC#CC[SiH2]CCO:

bond  radicals formed            bond dissociation enthalpy (kJ/mol)
C-C   [C]#CC + [CH2][SiH2]CCO    521.2
C-C   [CH3] + [C]#CC[SiH2]CCO    513.5
O-H   CC#CC[SiH2]CC[O] + [H]     447.8
C-H   CC#CC[SiH2][CH]CO + [H]    406.9
Si-H  CC#CC[SiH]CCO + [H]        391.5
C-O   [CH2]C[SiH2]CC#CC + [OH]   389.4
C-H   CC#CC[SiH2]C[CH]O + [H]    388.5
C-H   [CH2]C#CC[SiH2]CCO + [H]   379.6
C-Si  CC#CC[SiH2] + [CH2]CO      375.9
C-H   CC#C[CH][SiH2]CCO + [H]    369.6
C-C   [CH2][SiH2]CC#CC + [CH2]O  357.0
C-Si  [CH2]C#CC + OCC[SiH2]      333.1

CC#CC[SiH2]N(C)C:

bond  radicals formed             bond dissociation enthalpy (kJ/mol)
C-C   [C]#CC + [CH2][SiH2]N(C)C   518.4
C-C   [CH3] + [C]#CC[SiH2]N(C)C   515.1
N-Si  CC#CC[SiH2] + C[N]C         396.4
C-H   [CH2]N(C)[SiH2]CC#CC + [H]  382.9
Si-H  CC#CC[SiH]N(C)C + [H]       382.9
C-H   [CH2]C#CC[SiH2]N(C)C + [H]  376.4
C-H   CC#C[CH][SiH2]N(C)C + [H]   367.4
C-N   CC#CC[SiH2][N]C + [CH3]     358.5
C-Si  [CH2]C#CC + CN(C)[SiH2]     318.5